## Geometry, calculated (isolated molecules, Å, at the energy minimum)

20
C8H10O2
C -0.399 1.158 -0.158
H 0.782 3.525 -0.990
H -0.848 -3.568 0.376
C 2.270 1.161 -0.077
C -0.253 -1.550 0.706
H -0.669 -3.141 2.078
C 1.066 1.159 -0.118
H 0.248 -0.860 1.370
H -1.263 -1.874 -1.120
C -0.988 2.418 -0.726
C -0.803 -1.162 -0.447
O -0.903 0.090 -0.960
H 3.331 1.156 -0.040
H -2.065 2.391 -0.823
H 1.530 -3.272 0.359
H -0.796 4.370 -1.464
H -0.776 1.020 0.862
C -0.244 -2.994 1.086
C -0.294 3.495 -1.079
O 1.076 -3.520 1.167

Structure: C#C[C@@H](C=C)O/C=C/CO

12
C3H6FNO
H 0.399 1.159 1.439
H 0.093 -1.254 1.734
N -1.131 -1.492 0.201
F 2.288 0.129 -0.029
H -2.221 -1.450 -1.305
H 0.830 0.170 -1.411
O -1.632 -0.800 -0.917
H 1.362 1.747 -0.773
C 0.046 0.653 0.542
C -0.331 -0.758 0.872
H -0.829 1.181 0.165
C 1.126 0.715 -0.518

Structure: O/N=C\CCF

18
C6H9NO2
H 0.646 2.531 -1.527
H 1.874 -1.207 -2.136
H 0.287 -1.202 -2.869
C -0.837 -1.206 1.653
N 0.550 1.546 -1.364
C 1.007 0.712 -2.322
C -0.233 -1.247 0.325
H 0.144 1.219 -0.502
O 1.506 1.091 -3.365
C -0.522 0.127 2.328
O -0.880 1.239 1.520
C 0.872 -0.787 -2.048
H -1.919 -1.333 1.572
C 0.275 -1.116 -0.761
H -1.017 0.177 3.300
H 0.550 0.215 2.484
H -0.467 -2.019 2.279
H -1.836 1.260 1.436

Structure: NC(=O)CC#CCCO

36
C13H19NO3
H -4.892 4.106 -0.096
O 0.105 -1.187 -0.363
O 1.592 0.092 0.743
H 3.938 -3.118 -1.873
C -1.890 2.551 -0.239
H 3.946 -4.082 -0.380
H 0.225 1.332 -1.112
C 3.340 -3.779 -1.248
H -5.659 1.829 -0.720
H -2.472 4.556 0.207
H 2.824 -2.111 0.877
C -2.307 1.269 -0.584
H 0.270 2.636 2.421
C -4.606 2.032 -0.586
C -4.174 3.309 -0.235
C 0.559 1.065 1.009
H 1.059 1.201 3.094
C -2.825 3.571 -0.061
H 1.055 -4.902 -0.674
H -1.605 0.457 -0.708
H 1.967 2.304 2.049
O -0.586 2.923 -0.055
N 2.108 -3.115 -0.862
H -0.373 0.534 1.196
C 2.410 -1.913 -0.127
H 3.101 -4.672 -1.823
C 1.220 -0.997 0.047
H -3.988 0.027 -1.027
H 1.345 2.494 -0.378
C 0.993 1.848 2.222
C 0.418 1.942 -0.229
H 1.782 -4.339 0.845
C -3.669 1.025 -0.757
H 0.341 -3.530 0.173
C 1.278 -4.018 -0.081
H 3.168 -1.340 -0.663

Structure: C[C@@H](COc1ccccc1)OC(=O)CN(C)C

18
C6H7N3O2
C -0.579 -0.068 0.384
H -1.213 -0.547 2.353
C -1.291 0.286 1.653
O 0.596 -0.310 -4.234
C 0.600 -0.826 0.389
O 2.189 -1.445 -3.290
N -0.526 0.168 -1.911
H -1.220 1.791 3.208
C 0.574 -0.546 -1.925
N 1.159 -0.779 -3.269
C -0.706 1.551 2.279
H -0.813 2.394 1.599
H 0.354 1.425 2.500
H -2.343 0.437 1.420
C 1.212 -1.085 -0.814
N -1.114 0.412 -0.742
H 2.116 -1.661 -0.918
H 1.005 -1.197 1.319

Structure: CCc1ccc([N+](=O)[O-])nn1

26
C10H10ClNO2S2
H 2.203 -1.643 -1.850
S 2.350 0.632 -1.061
C -1.623 0.252 -1.610
C 0.324 0.451 -3.219
C -0.258 0.417 -1.835
O 0.204 -0.459 -4.001
H 3.814 -1.213 -1.233
C -2.132 0.201 -0.308
Cl -2.681 0.160 -2.975
S -3.839 0.008 0.060
H 1.858 1.270 1.671
C 1.101 0.491 1.663
C -1.257 0.298 0.793
H 0.885 1.361 -3.478
O 2.107 -0.178 3.498
H -4.256 -0.023 -1.209
C 0.117 0.436 0.565
H -2.697 0.953 2.231
H -1.119 0.554 2.925
H 2.012 -0.918 4.102
C 0.606 0.516 -0.748
H 2.501 -1.569 -0.089
C -1.846 0.273 2.175
C 2.744 -1.135 -1.055
H -2.210 -0.727 2.419
N 1.089 -0.410 2.567

Structure: CSc1c(C=O)c(Cl)c(S)c(C)c1/C=N/O